Torsional profiles (computed, gas phase, the rest relaxed at each angle, atoms numbered as in the SMILES, hydrogens last, ±0.4 kJ/mol):

**ClC/C=C/CBr**

C3-C4-C5-Br6 angle (degrees),energy (kJ/mol)
-120,0.0
-60,10.8
0,5.4
60,10.8
120,0.0
180,13.7

**CC(=O)c1ccc(CCl)cc1**

C6-C7-C8-Cl9 angle (degrees),energy (kJ/mol)
-120,0.9
-60,1.1
0,4.8
60,1.1
120,0.9
180,3.5

**CN(C)[C@@H]1CCC=C[C@@H]1C(F)F**

C1-N2-C4-C5 angle (degrees),energy (kJ/mol)
-120,37.3
-60,1.0
0,9.4
60,17.4
120,50.1
180,10.5

**C[C@@H](F)CO**

C1-C2-C4-O5 angle (degrees),energy (kJ/mol)
-120,25.7
-60,12.7
0,26.5
60,9.0
120,19.8
180,0.0

**N=Cc1ccco1**

N1-C2-C3-C4 angle (degrees),energy (kJ/mol)
-120,21.3
-60,20.4
0,6.5
60,20.4
120,21.3
180,0.0